Calculated acidities (isolated molecules, 298.15 K, ±2 kJ/mol)

C#Cc1c[nH]c(S)n1:

ion formed	atom	deprotonation enthalpy (kJ/mol)
C#Cc1c[nH]c([S-])n1	S	1379.3
C#Cc1c[n-]c(S)n1	N	1397.1
[C-]#Cc1c[nH]c(S)n1	C	1562.6

C#Cc1c[nH]c(SC)n1:

ion formed	atom	deprotonation enthalpy (kJ/mol)
C#Cc1c[n-]c(SC)n1	N	1407.2
[C-]#Cc1c[nH]c(SC)n1	C	1569.5

C#Cc1nc(-c2ccccc2)c[nH]1:

ion formed	atom	deprotonation enthalpy (kJ/mol)
C#Cc1nc(-c2ccccc2)c[n-]1	N	1403.3
[C-]#Cc1nc(-c2ccccc2)c[nH]1	C	1519.0

C#Cc1nc(C#N)c[nH]1:

ion formed	atom	deprotonation enthalpy (kJ/mol)
C#Cc1nc(C#N)c[n-]1	N	1355.5
[C-]#Cc1nc(C#N)c[nH]1	C	1487.5

C#Cc1nc(C(=O)O)c[nH]1:

ion formed	atom	deprotonation enthalpy (kJ/mol)
C#Cc1nc(C(=O)O)c[n-]1	N	1358.0
C#Cc1nc(C(=O)[O-])c[nH]1	O	1443.2
[C-]#Cc1nc(C(=O)O)c[nH]1	C	1481.6

C#Cc1nc(C(C)(C)C)c[nH]1:

ion formed	atom	deprotonation enthalpy (kJ/mol)
C#Cc1nc(C(C)(C)C)c[n-]1	N	1428.3
[C-]#Cc1nc(C(C)(C)C)c[nH]1	C	1531.1